Geometry of O=C(C(=O)[N+](=O)[O-])c1ccccc1, C8H5NO4, computed (isolated molecules, Å, at the energy minimum):

Rotational constants (GHz): 1.922, 0.474, 0.438

18
C8H5NO4
O 1.8186 -0.6666 2.3041
O -1.4314 -0.8711 2.9934
C -0.1199 1.6100 -2.3329
H 0.6280 3.0004 -0.8781
C 0.0171 -0.2822 -0.3115
O 0.1695 -1.5515 4.3166
H -0.7395 -1.6769 -1.7475
H -0.1737 2.3473 -3.1212
H -0.8558 0.0138 -3.5699
H 0.7639 1.3218 0.9209
C 0.3319 1.9799 -1.0715
O -0.3365 -2.4472 0.6331
N -0.2774 -1.1762 3.2569
C -0.4408 -0.6524 -1.5789
C 0.0478 -1.3057 0.7431
C -0.5050 0.2943 -2.5876
C 0.6979 -0.9710 2.0882
C 0.4051 1.0333 -0.0573